Computed enthalpies of homolysis (isolated molecules, 298.15 K, some bonds left out, ±2 kJ/mol)

CC(=O)C=C(O)c1cccs1

bond	radicals formed	enthalpy of homolysis (kJ/mol)
C-C	[CH3] + O=[C]C=C(O)c1cccs1	373
O-H	CC(=O)C=C([O])c1cccs1 + [H]	395
C-H	[CH2]C(=O)C=C(O)c1cccs1 + [H]	400
C-C	C[C]=O + [CH]=C(O)c1cccs1	463
C-O	CC(=O)C=[C]c1cccs1 + [OH]	468
C-H	CC(=O)C=C(O)c1[c]ccs1 + [H]	483
C-H	CC(=O)C=C(O)c1c[c]cs1 + [H]	484
C-H	CC(=O)[C]=C(O)c1cccs1 + [H]	485
C-H	CC(=O)C=C(O)c1cc[c]s1 + [H]	492

CC(=O)c1cc(C(=O)N(C(=O)O)C(C)(C)C)ccc1S(C)(=O)=O

bond	radicals formed	enthalpy of homolysis (kJ/mol)
C-S	CC(=O)c1cc(C(=O)N(C(=O)O)C(C)(C)C)ccc1[S](=O)=O + [CH3]	306
C-S	CC(=O)c1[c]ccc(C(=O)N(C(=O)O)C(C)(C)C)c1 + C[S](=O)=O	328
C-C	C[C](C)N(C(=O)O)C(=O)c1ccc(S(C)(=O)=O)c(C(C)=O)c1 + [CH3]	343
C-C	[CH3] + CC(C)(C)N(C(=O)O)C(=O)c1ccc(S(C)(=O)=O)c([C]=O)c1	365
C-N	CC(=O)c1cc([C]=O)ccc1S(C)(=O)=O + CC(C)(C)[N]C(=O)O	365
C-N	CC(=O)c1cc(C(=O)[N]C(=O)O)ccc1S(C)(=O)=O + C[C](C)C	374
C-N	CC(=O)c1cc(C(=O)[N]C(C)(C)C)ccc1S(C)(=O)=O + O=[C]O	374
C-C	CC(=O)c1c[c]ccc1S(C)(=O)=O + CC(C)(C)N([C]=O)C(=O)O	393
C-H	[CH2]C(=O)c1cc(C(=O)N(C(=O)O)C(C)(C)C)ccc1S(C)(=O)=O + [H]	404
C-C	C[C]=O + CC(C)(C)N(C(=O)O)C(=O)c1c[c]c(S(C)(=O)=O)cc1	404
C-H	[CH2]C(C)(C)N(C(=O)O)C(=O)c1ccc(S(C)(=O)=O)c(C(C)=O)c1 + [H]	431
C-O	CC(=O)c1cc(C(=O)N([C]=O)C(C)(C)C)ccc1S(C)(=O)=O + [OH]	434
C-H	[CH2]S(=O)(=O)c1ccc(C(=O)N(C(=O)O)C(C)(C)C)cc1C(C)=O + [H]	436
O-H	CC(=O)c1cc(C(=O)N(C([O])=O)C(C)(C)C)ccc1S(C)(=O)=O + [H]	452
C-H	CC(=O)c1[c]c(C(=O)N(C(=O)O)C(C)(C)C)ccc1S(C)(=O)=O + [H]	474
C-H	CC(=O)c1cc(C(=O)N(C(=O)O)C(C)(C)C)[c]cc1S(C)(=O)=O + [H]	476
C-H	CC(=O)c1cc(C(=O)N(C(=O)O)C(C)(C)C)c[c]c1S(C)(=O)=O + [H]	482

C#CCc1cccnc1NC(C)=O

bond	radicals formed	enthalpy of homolysis (kJ/mol)
C-H	C#C[CH]c1cccnc1NC(C)=O + [H]	342
C-N	C#CCc1cccnc1[NH] + C[C]=O	347
C-C	C#CCc1cccnc1N[C]=O + [CH3]	373
C-C	C#C[CH2] + CC(=O)Nc1[c]cccn1	378
C-H	C#CCc1cccnc1NC([CH2])=O + [H]	411
N-H	C#CCc1cccnc1[N]C(C)=O + [H]	418
C-N	C#CCc1[c]nccc1 + CC([NH])=O	451
C-H	C#CCc1cc[c]nc1NC(C)=O + [H]	454
C-H	C#CCc1[c]ccnc1NC(C)=O + [H]	474
C-C	[C]#C + [CH2]c1cccnc1NC(C)=O	475
C-H	C#CCc1c[c]cnc1NC(C)=O + [H]	477
C-H	[C]#CCc1cccnc1NC(C)=O + [H]	558

CNC(=O)c1ccccc1

bond	radicals formed	enthalpy of homolysis (kJ/mol)
C-N	[CH3] + [NH]C(=O)c1ccccc1	390
C-H	[CH2]NC(=O)c1ccccc1 + [H]	391
C-N	C[NH] + O=[C]c1ccccc1	401
C-C	CN[C]=O + [c]1ccccc1	422
N-H	C[N]C(=O)c1ccccc1 + [H]	443
C-H	CNC(=O)c1[c]cccc1 + [H]	463
C-H	CNC(=O)c1c[c]ccc1 + [H]	472
C-H	CNC(=O)c1cc[c]cc1 + [H]	472

CC(C)(C)c1cccc(CCC(=O)O)c1

bond	radicals formed	enthalpy of homolysis (kJ/mol)
C-C	[CH2]c1cccc(C(C)(C)C)c1 + [CH2]C(=O)O	312
C-C	[CH3] + C[C](C)c1cccc(CCC(=O)O)c1	319
C-H	CC(C)(C)c1cccc([CH]CC(=O)O)c1 + [H]	372
C-C	[CH2]Cc1cccc(C(C)(C)C)c1 + O=[C]O	393
C-H	CC(C)(C)c1cccc(C[CH]C(=O)O)c1 + [H]	394
C-C	C[C](C)C + O=C(O)CCc1c[c]ccc1	413
C-H	[CH2]C(C)(C)c1cccc(CCC(=O)O)c1 + [H]	429
C-C	CC(C)(C)c1c[c]ccc1 + [CH2]CC(=O)O	432
O-H	CC(C)(C)c1cccc(CCC([O])=O)c1 + [H]	458
C-O	CC(C)(C)c1cccc(CC[C]=O)c1 + [OH]	459
C-H	CC(C)(C)c1[c]c(CCC(=O)O)ccc1 + [H]	466
C-H	CC(C)(C)c1[c]ccc(CCC(=O)O)c1 + [H]	467
C-H	CC(C)(C)c1c[c]cc(CCC(=O)O)c1 + [H]	469
C-H	CC(C)(C)c1cc[c]c(CCC(=O)O)c1 + [H]	471

CSc1cnc(SC)nc1

bond	radicals formed	enthalpy of homolysis (kJ/mol)
C-S	[CH3] + CSc1ncc([S])cn1	273
C-S	CSc1cnc([S])nc1 + [CH3]	319
C-S	CSc1cn[c]nc1 + C[S]	363
C-S	C[S] + CSc1nc[c]cn1	366
C-H	[CH2]Sc1cnc(SC)nc1 + [H]	393
C-H	[CH2]Sc1ncc(SC)cn1 + [H]	396
C-H	CSc1[c]nc(SC)nc1 + [H]	441

C(#Cc1ccncn1)c1ccc2occc2c1

bond	radicals formed	enthalpy of homolysis (kJ/mol)
C-H	C(#Cc1c[c]ncn1)c1ccc2occc2c1 + [H]	448
C-H	C(#Cc1ccn[c]n1)c1ccc2occc2c1 + [H]	455
C-H	C(#Cc1ccncn1)c1[c]cc2occc2c1 + [H]	478
C-H	C(#Cc1[c]cncn1)c1ccc2occc2c1 + [H]	480
C-H	C(#Cc1ccncn1)c1[c]c2ccoc2cc1 + [H]	481
C-H	C(#Cc1ccncn1)c1c[c]c2occc2c1 + [H]	482
C-H	C(#Cc1ccncn1)c1ccc2o[c]cc2c1 + [H]	501
C-H	C(#Cc1ccncn1)c1ccc2oc[c]c2c1 + [H]	504
C-C	[C]#Cc1ccc2occc2c1 + [c]1ccncn1	544
C-C	[C]#Cc1ccncn1 + [c]1ccc2occc2c1	596

CN(C)N1CCC(C2CC2)CC1=O

bond	radicals formed	enthalpy of homolysis (kJ/mol)
N-N	C[N]C + O=C1CC(C2CC2)CC[N]1	286
C-N	[CH3] + C[N]N1CCC(C2CC2)CC1=O	292
C-H	CN(C)N1[CH]CC(C2CC2)CC1=O + [H]	382
C-H	CN(C)N1CCC(C2CC2)[CH]C1=O + [H]	394
C-H	[CH2]N(C)N1CCC(C2CC2)CC1=O + [H]	399
C-H	CN(C)N1CC[C](C2CC2)CC1=O + [H]	403
C-C	CN(C)N1CC[CH]CC1=O + [CH]1CC1	412
C-H	CN(C)N1C[CH]C(C2CC2)CC1=O + [H]	417
C-H	CN(C)N1CCC([C]2CC2)CC1=O + [H]	446
C-H	CN(C)N1CCC(C2[CH]C2)CC1=O + [H]	456